Conformers of N#C[C@H]1C=C[C@@H](OC(F)(F)F)C=C1 (calculated, gas phase, atoms numbered as in the SMILES, hydrogens last, from a machine-learned potential, ±0.4 kJ/mol)

conformer: shape | energy above the lowest (kJ/mol)
1: C5-C6-O7-C8 -117°; C6-O7-C8-F9 -60° | 0.0
2: C5-C6-O7-C8 50°; C6-O7-C8-F9 45° | 8.6